## Electron affinities of radicals, computed (isolated molecules, 298.15 K, ±0.02 eV)

radical: anion | electron affinity (eV)
CN(C)[CH]C(=O)Cc1ccccc1: CN(C)[CH-]C(=O)Cc1ccccc1 | 1.370
Nc1nc([O])c[nH]1: Nc1nc([O-])c[nH]1 | 1.394
[NH]c1nc(O)c[nH]1: [NH-]c1nc(O)c[nH]1 | 1.457
NC1=NC(O)=C[N]1: Nc1nc(O)c[n-]1 | 1.646
CN(C)CC(=O)[CH]c1ccccc1: CN(C)CC(=O)[CH-]c1ccccc1 | 2.126
[NH]c1ccccc1C(F)(F)F: [NH-]c1ccccc1C(F)(F)F | 2.150
C#CCC=CSC([CH]C(=O)O)C=C: C#CCC=CSC(C=C)[CH-]C(=O)O | 2.301
[NH]c1cnccc1C(F)(F)F: [NH-]c1cnccc1C(F)(F)F | 2.471
COCCC(C)OC(=O)[CH]C#N: COCCC(C)OC(=O)[CH-]C#N | 2.840
O=C([N]c1ccc(F)cc1)NCCl: O=C([N-]c1ccc(F)cc1)NCCl | 2.996
O=C([N]CCl)Nc1ccc(F)cc1: O=C([N-]CCl)Nc1ccc(F)cc1 | 3.460
[C]#CCC=CSC(C=C)CC(=O)O: [C-]#CCC=CSC(C=C)CC(=O)O | 3.601
C#CCC=CSC(C=C)CC([O])=O: C#CCC=CSC(C=C)CC(=O)[O-] | 3.732